Reaction enthalpies from bond strengths (computed, isolated molecules, 298.15 K, bond dissociation enthalpies in kJ/mol, ±2 kJ/mol)

CC(C)c1ccncn1 + OO (hydrogen peroxide) → Oc1ccncn1 + CC(C)O (2-propanol)
Broken: C-C in CC(C)c1ccncn1 411, O-O in OO (hydrogen peroxide) 210
Formed: C-O in Oc1ccncn1 486, C-O in CC(C)O (2-propanol) 399
ΔH = 621 - 885 = -264 kJ/mol

CCc1ccncn1 + CCl (chloromethane) → C (methane) + CCc1ccnc(Cl)n1
Broken: H-C in CCc1ccncn1 454, C-Cl in CCl (chloromethane) 350
Formed: H-C in C (methane) 438, C-Cl in CCc1ccnc(Cl)n1 391
ΔH = 804 - 829 = -25 kJ/mol

CCc1nccc(N)n1 + Cl (hydrogen chloride) → CCc1nc(N)cc(Cl)n1 + [H][H] (hydrogen)
Broken: C-H in CCc1nccc(N)n1 447, Cl-H in Cl (hydrogen chloride) 431
Formed: C-Cl in CCc1nc(N)cc(Cl)n1 389, H-H in [H][H] (hydrogen) 435
ΔH = 878 - 824 = 54 kJ/mol